Effects of one substituent (calculated, gas phase, 298.15 K, ±0.6 kcal/mol)

Bond dissociation enthalpy

substituent	molecule	product	bond dissociation enthalpy (kcal/mol)
4-cyanophenyl	N#Cc1ccc(C(=O)CC(=O)O)cc1	N#Cc1ccc(C(=O)C[C]=O)cc1 + [OH]	109.2
carbamoyl	NC(=O)C(=O)CC(=O)O	NC(=O)C(=O)C[C]=O + [OH]	109.3
vinyl	C=CC(=O)CC(=O)O	C=CC(=O)C[C]=O + [OH]	109.5
methylsulfinyl	CS(=O)C(=O)CC(=O)O	CS(=O)C(=O)C[C]=O + [OH]	110.8
methoxymethyl	COCC(=O)CC(=O)O	COCC(=O)C[C]=O + [OH]	109.1
cyclobutyl	O=C(O)CC(=O)C1CCC1	O=[C]CC(=O)C1CCC1 + [OH]	109.4
methylsulfonyl	CS(=O)(=O)C(=O)CC(=O)O	CS(=O)(=O)C(=O)C[C]=O + [OH]	109.1
hydroxymethyl	O=C(O)CC(=O)CO	O=[C]CC(=O)CO + [OH]	109.3
aminomethyl	NCC(=O)CC(=O)O	NCC(=O)C[C]=O + [OH]	109.2
cyclopropyl	O=C(O)CC(=O)C1CC1	O=[C]CC(=O)C1CC1 + [OH]	110.0
cyano	N#CC(=O)CC(=O)O	N#CC(=O)C[C]=O + [OH]	109.6
propargyl	C#CCC(=O)CC(=O)O	C#CCC(=O)C[C]=O + [OH]	109.3
bromo	O=C(O)CC(=O)Br	O=[C]CC(=O)Br + [OH]	109.2
carboxy	O=C(O)CC(=O)C(=O)O	O=[C]CC(=O)C(=O)O + [OH]	109.6
phenyl	O=C(O)CC(=O)c1ccccc1	O=[C]CC(=O)c1ccccc1 + [OH]	109.7
acetyl	CC(=O)C(=O)CC(=O)O	CC(=O)C(=O)C[C]=O + [OH]	109.7
ethynyl	C#CC(=O)CC(=O)O	C#CC(=O)C[C]=O + [OH]	109.1
2-oxopropyl	CC(=O)CC(=O)CC(=O)O	CC(=O)CC(=O)C[C]=O + [OH]	109.6
amino	NC(=O)CC(=O)O	NC(=O)C[C]=O + [OH]	110.2
2-thienyl	O=C(O)CC(=O)c1cccs1	O=[C]CC(=O)c1cccs1 + [OH]	109.8
trifluoromethoxy	O=C(O)CC(=O)OC(F)(F)F	O=[C]CC(=O)OC(F)(F)F + [OH]	109.5
4-aminophenyl	Nc1ccc(C(=O)CC(=O)O)cc1	Nc1ccc(C(=O)C[C]=O)cc1 + [OH]	110.4
4-chlorophenyl	O=C(O)CC(=O)c1ccc(Cl)cc1	O=[C]CC(=O)c1ccc(Cl)cc1 + [OH]	109.4
formyl	O=CC(=O)CC(=O)O	O=[C]CC(=O)C=O + [OH]	109.6
4-methoxyphenyl	COc1ccc(C(=O)CC(=O)O)cc1	COc1ccc(C(=O)C[C]=O)cc1 + [OH]	110.1
difluoromethyl	O=C(O)CC(=O)C(F)F	O=[C]CC(=O)C(F)F + [OH]	110.0
tert-butyl	CC(C)(C)C(=O)CC(=O)O	CC(C)(C)C(=O)C[C]=O + [OH]	109.9
dimethylamino	CN(C)C(=O)CC(=O)O	CN(C)C(=O)C[C]=O + [OH]	111.3
propynyl	CC#CC(=O)CC(=O)O	CC#CC(=O)C[C]=O + [OH]	109.5
ethyl	CCC(=O)CC(=O)O	CCC(=O)C[C]=O + [OH]	109.2
4-fluorophenyl	O=C(O)CC(=O)c1ccc(F)cc1	O=[C]CC(=O)c1ccc(F)cc1 + [OH]	109.5
4-(trifluoromethyl)phenyl	O=C(O)CC(=O)c1ccc(C(F)(F)F)cc1	O=[C]CC(=O)c1ccc(C(F)(F)F)cc1 + [OH]	109.2
4-methylphenyl	Cc1ccc(C(=O)CC(=O)O)cc1	Cc1ccc(C(=O)C[C]=O)cc1 + [OH]	109.9
phenoxy	O=C(O)CC(=O)Oc1ccccc1	O=[C]CC(=O)Oc1ccccc1 + [OH]	109.4
4-nitrophenyl	O=C(O)CC(=O)c1ccc([N+](=O)[O-])cc1	O=[C]CC(=O)c1ccc([N+](=O)[O-])cc1 + [OH]	109.2
chloro	O=C(O)CC(=O)Cl	O=[C]CC(=O)Cl + [OH]	109.3
benzyl	O=C(O)CC(=O)Cc1ccccc1	O=[C]CC(=O)Cc1ccccc1 + [OH]	108.9
methylthio	CSC(=O)CC(=O)O	CSC(=O)C[C]=O + [OH]	108.9
methoxycarbonyl	COC(=O)C(=O)CC(=O)O	COC(=O)C(=O)C[C]=O + [OH]	109.7
2-furyl	O=C(O)CC(=O)c1ccco1	O=[C]CC(=O)c1ccco1 + [OH]	109.3

substituent	molecule	product	bond dissociation enthalpy (kcal/mol)
phenyl	CC(=O)c1ccnc(-c2ccccc2)n1	CC(=O)c1[c]cnc(-c2ccccc2)n1 + [H]	116.7
aminomethyl	CC(=O)c1ccnc(CN)n1	CC(=O)c1[c]cnc(CN)n1 + [H]	116.6
vinyl	C=Cc1nccc(C(C)=O)n1	C=Cc1nc[c]c(C(C)=O)n1 + [H]	116.6
cyano	CC(=O)c1ccnc(C#N)n1	CC(=O)c1[c]cnc(C#N)n1 + [H]	117.0
ethynyl	C#Cc1nccc(C(C)=O)n1	C#Cc1nc[c]c(C(C)=O)n1 + [H]	116.7
dimethylamino	CC(=O)c1ccnc(N(C)C)n1	CC(=O)c1[c]cnc(N(C)C)n1 + [H]	117.5
cyclopropyl	CC(=O)c1ccnc(C2CC2)n1	CC(=O)c1[c]cnc(C2CC2)n1 + [H]	116.7
amino	CC(=O)c1ccnc(N)n1	CC(=O)c1[c]cnc(N)n1 + [H]	117.6
methoxy	COc1nccc(C(C)=O)n1	COc1nc[c]c(C(C)=O)n1 + [H]	117.6
carbamoyl	CC(=O)c1ccnc(C(N)=O)n1	CC(=O)c1[c]cnc(C(N)=O)n1 + [H]	116.7
methylsulfonyl	CC(=O)c1ccnc(S(C)(=O)=O)n1	CC(=O)c1[c]cnc(S(C)(=O)=O)n1 + [H]	117.0
methoxycarbonyl	COC(=O)c1nccc(C(C)=O)n1	COC(=O)c1nc[c]c(C(C)=O)n1 + [H]	116.6
hydroxy	CC(=O)c1ccnc(O)n1	CC(=O)c1[c]cnc(O)n1 + [H]	117.8
bromo	CC(=O)c1ccnc(Br)n1	CC(=O)c1[c]cnc(Br)n1 + [H]	117.1
mercapto	CC(=O)c1ccnc(S)n1	CC(=O)c1[c]cnc(S)n1 + [H]	117.1
nitro	CC(=O)c1ccnc([N+](=O)[O-])n1	CC(=O)c1[c]cnc([N+](=O)[O-])n1 + [H]	117.6
acetoxy	CC(=O)Oc1nccc(C(C)=O)n1	CC(=O)Oc1nc[c]c(C(C)=O)n1 + [H]	117.4
formyl	CC(=O)c1ccnc(C=O)n1	CC(=O)c1[c]cnc(C=O)n1 + [H]	116.6
acetamido	CC(=O)Nc1nccc(C(C)=O)n1	CC(=O)Nc1nc[c]c(C(C)=O)n1 + [H]	117.7
chloro	CC(=O)c1ccnc(Cl)n1	CC(=O)c1[c]cnc(Cl)n1 + [H]	117.3
methyl	CC(=O)c1ccnc(C)n1	CC(=O)c1[c]cnc(C)n1 + [H]	116.5
acetyl	CC(=O)c1ccnc(C(C)=O)n1	CC(=O)c1[c]cnc(C(C)=O)n1 + [H]	116.5
H	CC(=O)c1ccncn1	CC(=O)c1[c]cncn1 + [H]	116.1
trifluoromethyl	CC(=O)c1ccnc(C(F)(F)F)n1	CC(=O)c1[c]cnc(C(F)(F)F)n1 + [H]	117.0
tert-butyl	CC(=O)c1ccnc(C(C)(C)C)n1	CC(=O)c1[c]cnc(C(C)(C)C)n1 + [H]	116.4
isopropyl	CC(=O)c1ccnc(C(C)C)n1	CC(=O)c1[c]cnc(C(C)C)n1 + [H]	116.4
carboxy	CC(=O)c1ccnc(C(=O)O)n1	CC(=O)c1[c]cnc(C(=O)O)n1 + [H]	117.1
hydroxymethyl	CC(=O)c1ccnc(CO)n1	CC(=O)c1[c]cnc(CO)n1 + [H]	117.0
ethyl	CCc1nccc(C(C)=O)n1	CCc1nc[c]c(C(C)=O)n1 + [H]	116.4
methylthio	CSc1nccc(C(C)=O)n1	CSc1nc[c]c(C(C)=O)n1 + [H]	117.0
fluoro	CC(=O)c1ccnc(F)n1	CC(=O)c1[c]cnc(F)n1 + [H]	117.9
benzyl	CC(=O)c1ccnc(Cc2ccccc2)n1	CC(=O)c1[c]cnc(Cc2ccccc2)n1 + [H]	116.5

Hydrogenation of the C=O bond with [H][H]

substituent	molecule	product	reaction enthalpy (kcal/mol)
methoxycarbonyl	COC(=O)CC(=O)CSC	COC(=O)CC(O)CSC	-17.4
tert-butyl	CSCC(=O)CC(C)(C)C	CSCC(O)CC(C)(C)C	-14.3
propynyl	CC#CCC(=O)CSC	CC#CCC(O)CSC	-17.0
hydroxy	CSCC(=O)CO	CSCC(O)CO	-15.9
dimethoxyphosphoryloxy	COP(=O)(OC)OCC(=O)CSC	COP(=O)(OC)OCC(O)CSC	-19.6
methoxy	COCC(=O)CSC	COCC(O)CSC	-17.0
phosphonooxy	CSCC(=O)COP(=O)(O)O	CSCC(O)COP(=O)(O)O	-16.5
ethyl	CCCC(=O)CSC	CCCC(O)CSC	-14.8
chloro	CSCC(=O)CCl	CSCC(O)CCl	-18.2
dimethylphosphino	CSCC(=O)CP(C)C	CSCC(O)CP(C)C	-13.2
cyano	CSCC(=O)CC#N	CSCC(O)CC#N	-18.3
nitroamino	CSCC(=O)CN[N+](=O)[O-]	CSCC(O)CN[N+](=O)[O-]	-17.2
H	CSCC(C)=O	CSCC(C)O	-15.4
trifluoromethyl	CSCC(=O)CC(F)(F)F	CSCC(O)CC(F)(F)F	-17.7
hydroxymethyl	CSCC(=O)CCO	CSCC(O)CCO	-13.7
aminomethyl	CSCC(=O)CCN	CSCC(O)CCN	-15.4
vinyl	C=CCC(=O)CSC	C=CCC(O)CSC	-16.0
phosphono	CSCC(=O)CP(=O)(O)O	CSCC(O)CP(=O)(O)O	-16.5
carboxy	CSCC(=O)CC(=O)O	CSCC(O)CC(=O)O	-17.6
phenyl	CSCC(=O)Cc1ccccc1	CSCC(O)Cc1ccccc1	-16.0
methylthio	CSCC(=O)CSC	CSCC(O)CSC	-14.6
mercapto	CSCC(=O)CS	CSCC(O)CS	-16.2
fluoro	CSCC(=O)CF	CSCC(O)CF	-17.7
methylsulfonyl	CSCC(=O)CS(C)(=O)=O	CSCC(O)CS(C)(=O)=O	-17.0
bromo	CSCC(=O)CBr	CSCC(O)CBr	-17.6
acetamido	CSCC(=O)CNC(C)=O	CSCC(O)CNC(C)=O	-16.1
acetoxy	CSCC(=O)COC(C)=O	CSCC(O)COC(C)=O	-16.5
nitro	CSCC(=O)C[N+](=O)[O-]	CSCC(O)C[N+](=O)[O-]	-19.4
carbamoyl	CSCC(=O)CC(N)=O	CSCC(O)CC(N)=O	-16.8
dimethoxyphosphoryl	COP(=O)(CC(=O)CSC)OC	COP(=O)(CC(O)CSC)OC	-14.5
dimethylamino	CSCC(=O)CN(C)C	CSCC(O)CN(C)C	-16.3
benzyl	CSCC(=O)CCc1ccccc1	CSCC(O)CCc1ccccc1	-14.5
methyl	CCC(=O)CSC	CCC(O)CSC	-15.0
ethynyl	C#CCC(=O)CSC	C#CCC(O)CSC	-17.3
amino	CSCC(=O)CN	CSCC(O)CN	-15.4
isopropyl	CSCC(=O)CC(C)C	CSCC(O)CC(C)C	-14.6
cyclopropyl	CSCC(=O)CC1CC1	CSCC(O)CC1CC1	-15.5